## Enthalpies of homolysis, calculated (isolated molecules, 298.15 K, ±0.02 eV)

### Cc1csc(S(C)(=O)=O)n1

bond: radicals formed, enthalpy of homolysis (eV)
C-C: methyl radical ([CH3]) + CS(=O)(=O)c1n[c]cs1, 4.683
C-S: Cc1cs[c]n1 + C[S](=O)=O, 3.375
C-S: Cc1csc([S](=O)=O)n1 + methyl radical ([CH3]), 3.192
C-H: [CH2]c1csc(S(C)(=O)=O)n1 + hydrogen atom ([H]), 3.974
C-H: Cc1[c]sc(S(C)(=O)=O)n1 + hydrogen atom ([H]), 5.137
C-H: [CH2]S(=O)(=O)c1nc(C)cs1 + hydrogen atom ([H]), 4.542

### Cc1csc([N+](=O)[O-])n1

C-C: methyl radical ([CH3]) + O=[N+]([O-])c1n[c]cs1, 4.703
C-H: [CH2]c1csc([N+](=O)[O-])n1 + hydrogen atom ([H]), 3.976
C-H: Cc1[c]sc([N+](=O)[O-])n1 + hydrogen atom ([H]), 5.127
C-N: Cc1cs[c]n1 + O=[N+][O-], 2.846

### Cc1cscn1

C-C: methyl radical ([CH3]) + [c]1cscn1, 4.639
C-H: [CH2]c1cscn1 + hydrogen atom ([H]), 3.941
C-H: Cc1[c]scn1 + hydrogen atom ([H]), 5.143
C-H: Cc1cs[c]n1 + hydrogen atom ([H]), 4.827

### Cc1nc(C#N)cs1

C-C: methyl radical ([CH3]) + N#Cc1cs[c]n1, 4.607
C-C: Cc1n[c]cs1 + [C]#N, 5.784
C-H: [CH2]c1nc(C#N)cs1 + hydrogen atom ([H]), 3.909
C-H: Cc1nc(C#N)[c]s1 + hydrogen atom ([H]), 5.192

### Cc1nc(C(C)(C)C)cs1

C-C: methyl radical ([CH3]) + CC(C)(C)c1cs[c]n1, 4.407
C-C: Cc1n[c]cs1 + tert-butyl radical (C[C](C)C), 4.406
C-C: C[C](C)c1csc(C)n1 + methyl radical ([CH3]), 3.216
C-H: [CH2]c1nc(C(C)(C)C)cs1 + hydrogen atom ([H]), 3.755
C-H: [CH2]C(C)(C)c1csc(C)n1 + hydrogen atom ([H]), 4.357
C-H: Cc1nc(C(C)(C)C)[c]s1 + hydrogen atom ([H]), 5.101

### Cc1nc(C(C)C)cs1

C-C: methyl radical ([CH3]) + CC(C)c1cs[c]n1, 4.507
C-C: Cc1n[c]cs1 + isopropyl radical (C[CH]C), 4.545
C-C: C[CH]c1csc(C)n1 + methyl radical ([CH3]), 3.346
C-H: [CH2]c1nc(C(C)C)cs1 + hydrogen atom ([H]), 3.845
C-H: C[C](C)c1csc(C)n1 + hydrogen atom ([H]), 3.725
C-H: [CH2]C(C)c1csc(C)n1 + hydrogen atom ([H]), 4.424
C-H: Cc1nc(C(C)C)[c]s1 + hydrogen atom ([H]), 5.128

### Cc1nc(C(F)(F)F)cs1

C-C: methyl radical ([CH3]) + FC(F)(F)c1cs[c]n1, 4.598
C-C: Cc1n[c]cs1 + F[C](F)F, 4.827
C-F: Cc1nc([C](F)F)cs1 + fluorine atom ([F]), 5.221
C-H: [CH2]c1nc(C(F)(F)F)cs1 + hydrogen atom ([H]), 3.904
C-H: Cc1nc(C(F)(F)F)[c]s1 + hydrogen atom ([H]), 5.195

### Cc1nc(Cl)cs1

C-C: methyl radical ([CH3]) + Clc1cs[c]n1, 4.580
C-Cl: Cc1n[c]cs1 + chlorine atom ([Cl]), 4.205
C-H: [CH2]c1nc(Cl)cs1 + hydrogen atom ([H]), 3.840
C-H: Cc1nc(Cl)[c]s1 + hydrogen atom ([H]), 5.201